Reaction enthalpies from bond strengths (computed, isolated molecules, 298.15 K, bond dissociation enthalpies in kJ/mol, ±1.8 kJ/mol)

OCC(=S)Cl + CCl → CC(=S)CO + ClCl
Broken: C-Cl in OCC(=S)Cl 337, C-Cl in CCl 350
Formed: C-C in CC(=S)CO 350, Cl-Cl in ClCl 242
ΔH = 687 - 592 = 95 kJ/mol